## Calculated conformers of CCC/C=C/C(=O)CS(C)(=O)=O (isolated molecules, atoms numbered as in the SMILES, hydrogens last, from a machine-learned potential, ±0.004 eV)

conformer	shape	relative energy (eV)
1	C1-C2-C3-C4 -61°; C2-C3-C4-C5 120°; C4-C5-C6-O7 172°; C5-C6-C8-S9 91°; C6-C8-S9-C10 62°	0.000
2	C1-C2-C3-C4 -60°; C2-C3-C4-C5 -110°; C4-C5-C6-O7 -170°; C5-C6-C8-S9 -91°; C6-C8-S9-C10 -59°	0.021
3	C1-C2-C3-C4 -178°; C2-C3-C4-C5 -115°; C4-C5-C6-O7 -170°; C5-C6-C8-S9 -92°; C6-C8-S9-C10 -61°	0.022
4	C1-C2-C3-C4 -179°; C2-C3-C4-C5 -121°; C4-C5-C6-O7 170°; C5-C6-C8-S9 92°; C6-C8-S9-C10 61°	0.028
5	C1-C2-C3-C4 179°; C2-C3-C4-C5 0°; C4-C5-C6-O7 -171°; C5-C6-C8-S9 -93°; C6-C8-S9-C10 -62°	0.034